**Electron affinities of radicals, calculated (gas phase, 298.15 K, machine-learned potential, ±0.02 eV)**

radical: anion, electron affinity (eV)
COCOP([O])(=O)OC: COCOP(=O)([O-])OC, 4.411
COP([O])(=O)OC: COP(=O)([O-])OC, 4.227